Geometry (calculated, isolated molecules, Å, at the energy minimum):

28
C10H16O2
H -1.102 1.781 -1.070
H -0.688 -1.948 2.491
C -1.126 -0.193 1.113
H -0.931 0.475 1.959
H 0.853 1.359 -2.394
H -0.372 -0.570 -0.842
C -2.779 -1.394 1.792
C 1.068 1.665 -1.370
H 1.488 0.431 1.338
H -3.007 -1.041 2.797
H 1.618 -1.101 0.464
C 2.613 -0.257 -1.774
C 2.091 0.679 -0.721
C -1.266 -1.647 1.620
C -2.641 -0.215 0.805
H -3.464 -2.198 1.535
O 3.493 0.361 -2.592
H 2.945 1.226 -0.324
C -0.196 1.543 -0.514
H -3.221 0.688 0.990
H 1.461 2.679 -1.415
H -1.075 -2.349 0.806
C 1.313 -0.060 0.377
O 2.291 -1.407 -1.932
H -0.142 2.223 0.342
C -0.158 0.105 -0.003
H 3.746 -0.293 -3.256
H -2.811 -0.543 -0.222

Structure: O=C(O)[C@H]1CC[C@H](C2CCC2)C1

28
C10H16O2
C 1.278 -0.287 -0.927
C -1.764 -0.445 -2.159
H -0.332 1.007 1.719
O 3.140 -1.080 2.173
H -1.179 -1.486 -0.342
H 1.358 -0.165 -2.006
H 1.899 1.758 1.515
H 2.618 1.383 -0.646
H -1.481 -1.273 -2.805
O 2.144 0.376 3.550
H -3.621 -1.396 -1.500
H -0.108 1.334 -0.704
H 1.307 -1.358 -0.707
H 0.148 -0.678 1.553
H -3.930 0.227 -2.141
C 1.804 0.709 1.240
H -3.084 -0.217 0.647
C 0.301 0.328 1.151
C -2.635 0.129 -0.282
H 2.556 -0.225 4.184
C 2.388 0.435 -0.160
H -2.595 1.220 -0.274
C -3.209 -0.395 -1.616
C 2.457 -0.100 2.324
H 3.306 -0.145 -0.100
C -0.006 0.302 -0.347
H -1.496 0.495 -2.645
C -1.263 -0.454 -0.696

Structure: O=C(O)[C@H]1CC[C@@H](C2CCC2)C1

18
C6H10OS
H 1.828 1.714 0.775
C 0.461 -0.699 -1.377
H 0.608 3.246 -0.640
H 0.910 -0.277 -2.275
C 1.185 -0.161 -0.152
S 0.517 -0.918 1.376
H -3.121 -0.429 1.920
C 0.534 2.180 -0.801
C -1.103 -0.248 1.379
H -0.591 -0.397 -1.347
H 2.209 -0.543 -0.165
O 0.584 -2.099 -1.488
C -2.157 -0.913 1.855
H -2.078 -1.934 2.200
H -1.189 0.775 1.031
C 1.212 1.329 -0.029
H -0.099 1.848 -1.611
H 0.291 -2.473 -0.650

Structure: C=CS[C@H](C=C)CO